## Isomers, computed (isolated molecules, 298.15 K, machine-learned potential, ±1.2 kJ/mol)

### C13H20N5O3PS

{"isomer": "C[C@H](O)c1n[nH]c2c1[C@@](NO)(OCc1cnsn1)[C@@H](P(C)C)C2", "delta_h_relative_to_the_lowest_isomer_listed_kj_per_mol": 0.0}
{"isomer": "C[C@H](O)c1n[nH]c2c1[C@](NO)(OCc1cnsn1)[C@H](P(C)C)C2", "delta_h_relative_to_the_lowest_isomer_listed_kj_per_mol": 4.9}
{"isomer": "C[C@H](O)c1n[nH]c2c1[C@@](NO)(OCc1cnsn1)[C@H](P(C)C)C2", "delta_h_relative_to_the_lowest_isomer_listed_kj_per_mol": 7.5}
{"isomer": "C[C@H](O)c1n[nH]c2c1[C@](NO)(OCc1cnsn1)[C@@H](P(C)C)C2", "delta_h_relative_to_the_lowest_isomer_listed_kj_per_mol": 9.1}

### C4H5N3O5

{"isomer": "NC(=O)/C=N/OC(=O)C[N+](=O)[O-]", "delta_h_relative_to_the_lowest_isomer_listed_kj_per_mol": 0.0}
{"isomer": "NC(=O)/C=N\\OC(=O)C[N+](=O)[O-]", "delta_h_relative_to_the_lowest_isomer_listed_kj_per_mol": 14.5}